**Geometry, computed (gas phase, Å, at the energy minimum)**

27
C11H11F3O2
H 0.3551 3.2899 2.4142
C 0.3581 3.1774 1.3436
F 0.0085 4.9097 -0.2238
H 1.4362 -3.4386 0.5030
F -1.4096 3.2960 -0.2121
H -2.1024 -1.3470 -0.6996
H -2.7066 -3.5435 -1.0056
H -2.7865 -4.6928 0.3477
C -2.4584 -3.7044 0.0446
C 1.1076 -0.2554 -0.6583
O -1.0580 -3.6804 0.2471
F -1.3821 4.7149 1.4093
C 0.9723 -2.5410 0.1207
H 2.0440 1.0865 -2.0636
C -0.4096 -2.5307 -0.0709
H -2.9588 -2.9517 0.6557
H -0.7596 0.6412 -1.2001
C 1.1886 2.3078 0.7674
C -1.0345 -1.3815 -0.5511
H 2.7879 -1.4246 -0.0048
H 1.8442 1.6829 1.3642
C -0.2701 -0.2551 -0.8427
C 1.9208 0.9636 -0.9900
O 1.2801 2.1707 -0.5666
C -0.5974 4.0200 0.5735
C 1.7174 -1.4097 -0.1671
H 2.9124 0.8960 -0.5347
SMILES: COc1ccc(CO/C=C\C(F)(F)F)cc1

22
C7H13NO
H -1.5816 3.4017 -1.1149
N 1.0495 0.2575 1.8719
H -0.4405 -3.4665 -0.5984
H 0.6092 0.0394 2.7566
C -1.2075 2.9771 -0.1822
C 1.3239 -0.9820 1.1458
C 0.0374 -0.1387 -1.4487
H 1.1014 -2.6274 -1.0860
O -1.0889 1.5665 -0.2808
H 0.3691 0.7964 1.3485
H 1.8961 -1.6403 1.8010
H 0.7262 -0.3755 -2.2480
C -0.5562 -1.2357 -0.6458
H -0.5973 -2.0008 1.4202
H -1.6377 -1.2647 -0.6435
H 1.9682 -0.7447 0.2977
H -1.9163 3.1760 0.6146
C 0.1492 -2.5630 -0.5757
H -0.2463 3.4305 0.0650
H 0.1897 1.9340 -1.8783
C -0.2417 1.1526 -1.2638
C 0.0940 -1.6924 0.6450
SMILES: CO/C=C\[C@H]1C[C@H]1CN